Bond dissociation enthalpies of OCCC1CC1C=C[SiH3] (computed, gas phase, 298.15 K, ±0.02 eV)

bond: radicals formed; bond dissociation enthalpy (eV)
C-C: [CH2]O + [CH2]C1CC1C=C[SiH3]; 3.707
Si-H: OCCC1CC1C=C[SiH2] + [H]; 3.967
C-O: [OH] + [CH2]CC1CC1C=C[SiH3]; 4.160
C-H: OCCC1C[C]1C=C[SiH3] + [H]; 4.197
C-H: O[CH]CC1CC1C=C[SiH3] + [H]; 4.198
C-H: OC[CH]C1CC1C=C[SiH3] + [H]; 4.265
C-Si: [CH]=CC1CC1CCO + [SiH3]; 4.339
C-C: [CH2]CO + [SiH3]C=CC1[CH]C1; 4.348
C-H: OCCC1CC1C=[C][SiH3] + [H]; 4.567
C-H: OCC[C]1CC1C=C[SiH3] + [H]; 4.600
O-H: [O]CCC1CC1C=C[SiH3] + [H]; 4.617
C-H: OCCC1CC1[C]=C[SiH3] + [H]; 4.627
C-H: OCCC1[CH]C1C=C[SiH3] + [H]; 4.744
C-C: OCCC1[CH]C1 + [CH]=C[SiH3]; 4.763